Conformers, computed (gas phase, atoms numbered as in the SMILES, hydrogens last, ±0.1 kcal/mol):

**CC[C@H]1CNCC[C@H]([C@](C)(OC(F)(F)F)C(F)(F)F)[C@]1(C#N)SC**

conformer	shape	relative energy (kcal/mol)
1	C1-C2-C3-C4 58°; C7-C8-C9-C10 163°; C8-C9-O11-C12 87°; C9-O11-C12-F13 -46°; C8-C9-C16-F17 51°	0.00
2	C1-C2-C3-C4 59°; C7-C8-C9-C10 -76°; C8-C9-O11-C12 170°; C9-O11-C12-F13 -144°; C8-C9-C16-F17 161°	1.60
3	C1-C2-C3-C4 58°; C7-C8-C9-C10 164°; C8-C9-O11-C12 -168°; C9-O11-C12-F13 -167°; C8-C9-C16-F17 174°	3.49
4	C1-C2-C3-C4 121°; C7-C8-C9-C10 -75°; C8-C9-O11-C12 -66°; C9-O11-C12-F13 0°; C8-C9-C16-F17 28°	3.72

**CC[C@H]1CNCC[C@H]([C@](C)(OC(F)(F)F)C(F)(F)F)[C@@]1(C#N)SC**

conformer	shape	relative energy (kcal/mol)
1	C1-C2-C3-C4 60°; C7-C8-C9-C10 -39°; C8-C9-O11-C12 -176°; C9-O11-C12-F13 -162°; C8-C9-C16-F17 63°	0.00
2	C1-C2-C3-C4 60°; C7-C8-C9-C10 -177°; C8-C9-O11-C12 160°; C9-O11-C12-F13 -76°; C8-C9-C16-F17 -149°	0.70
3	C1-C2-C3-C4 64°; C7-C8-C9-C10 66°; C8-C9-O11-C12 128°; C9-O11-C12-F13 -63°; C8-C9-C16-F17 -178°	1.91
4	C1-C2-C3-C4 75°; C7-C8-C9-C10 -78°; C8-C9-O11-C12 166°; C9-O11-C12-F13 -26°; C8-C9-C16-F17 166°	2.49
5	C1-C2-C3-C4 157°; C7-C8-C9-C10 68°; C8-C9-O11-C12 130°; C9-O11-C12-F13 60°; C8-C9-C16-F17 63°	4.36

**CC[C@H]1CNCC[C@H]([C@@](C)(OC(F)(F)F)C(F)(F)F)[C@@]1(C#N)SC**

conformer	shape	relative energy (kcal/mol)
1	C1-C2-C3-C4 128°; C7-C8-C9-C10 -177°; C8-C9-O11-C12 -164°; C9-O11-C12-F13 -169°; C8-C9-C16-F17 -89°	0.00
2	C1-C2-C3-C4 55°; C7-C8-C9-C10 54°; C8-C9-O11-C12 171°; C9-O11-C12-F13 171°; C8-C9-C16-F17 173°	0.86
3	C1-C2-C3-C4 113°; C7-C8-C9-C10 54°; C8-C9-O11-C12 170°; C9-O11-C12-F13 -70°; C8-C9-C16-F17 57°	1.88
4	C1-C2-C3-C4 53°; C7-C8-C9-C10 53°; C8-C9-O11-C12 170°; C9-O11-C12-F13 -70°; C8-C9-C16-F17 56°	1.93
5	C1-C2-C3-C4 63°; C7-C8-C9-C10 -156°; C8-C9-O11-C12 161°; C9-O11-C12-F13 170°; C8-C9-C16-F17 63°	3.13

**C[Si](C)(CO)n1cnnn1**

conformer	shape	relative energy (kcal/mol)
1	C1-Si2-C4-O5 -178°; Si2-C4-O5-H19 58°; C1-Si2-N6-C7 -28°; hydrogen bond O5-H···N10 2.13 Å	0.00
2	C1-Si2-C4-O5 -64°; Si2-C4-O5-H19 -176°; C1-Si2-N6-C7 5°	1.24
3	C1-Si2-C4-O5 -175°; Si2-C4-O5-H19 -70°; C1-Si2-N6-C7 138°	2.05